## Geometry (calculated, gas phase, Å, at the energy minimum)

33
C11H10F3N3O5S
H -1.27 -3.45 1.89
H -3.64 -2.57 1.14
H -3.24 -1.00 1.83
C 1.49 0.53 -1.02
C 0.11 2.41 1.42
H -0.97 -1.85 2.58
O 0.80 3.59 1.31
H -2.18 -2.26 -1.51
F 2.61 4.74 1.45
O -1.10 -0.61 0.09
N 1.62 1.45 -3.35
C -3.17 -1.61 0.94
H -2.09 -3.70 -0.49
O 1.89 -0.27 -0.23
F 2.79 2.67 0.90
C -0.90 -2.45 1.68
C -1.72 -1.86 0.55
C -0.86 0.40 0.92
C -1.64 -2.73 -0.69
O 2.89 -0.27 -2.79
H 2.39 1.48 -5.37
O 0.57 1.49 -0.78
C 1.97 0.62 -2.42
F 2.30 3.19 2.91
H 0.15 -2.52 1.38
S -0.82 1.98 2.78
N -1.36 0.56 2.12
C 2.12 3.54 1.65
C -0.00 1.45 0.47
H -3.70 -1.13 0.13
C 2.40 1.03 -4.39
N 3.17 0.01 -4.13
H -0.60 -2.87 -0.98
SMILES: CC(C)(C)Oc1nsc(OC(F)(F)F)c1OC(=O)c1ncno1